Reaction enthalpies from bond strengths (computed, isolated molecules, 298.15 K, bond dissociation enthalpies in kJ/mol, machine-learned potential, ±2 kJ/mol):

CC(C)c1cocc1C(C)(C)C + S → CC(C)(C)S + CC(C)c1ccoc1: ΔH 11 kJ/mol
  broken: C-C in CC(C)c1cocc1C(C)(C)C 436, S-H in S 380
  formed: C-S in CC(C)(C)S 305, C-H in CC(C)c1ccoc1 500